**Isomers of C12H12ClNO2 (calculated, isolated molecules, 298.15 K, ±0.7 kcal/mol)**

isomer                                        enthalpy above the lowest of these (kcal/mol)
CC(=O)N/C=C\C(=O)Cc1ccc(Cl)cc1                0.0
CC(=O)O[C@@H](CCCl)c1ccc(C#N)cc1              1.0
CC(=O)NCC(=O)/C=C/c1ccc(Cl)cc1                5.9
CC(=O)CCC(=O)/N=C/c1ccc(Cl)cc1                9.4
N#Cc1ccc(CC(=O)C[C@@H](O)CCl)cc1              11.6
N#Cc1ccc([C@@H](O)CC(=O)CCCl)cc1              12.1
C=C[C@@H](N/C=C\C(=O)O)c1ccc(Cl)cc1           15.0
N[C@@](O)(Cc1ccco1)c1ccc(Cl)cc1               16.1
C=C(CO/C=C\c1ccc(Cl)cc1)C(N)=O                26.7
C=CO[C@@H](/C=C/c1ccc(Cl)cc1)C(N)=O           27.0
O=[N+]([O-])c1ccc([C@@H]2CCC=C[C@H]2Cl)cc1    72.3
O=[N+]([O-])c1ccc([C@@H]2C[C@H]2/C=C/CCl)cc1  97.4